Conformers (computed, isolated molecules, atoms numbered as in the SMILES, hydrogens last, from a machine-learned potential, ±0.1 kcal/mol)

C=CCC[C@](O)(C#N)CC:

conformer: shape | ΔE (kcal/mol)
- 1: C1-C2-C3-C4 116°; C2-C3-C4-C5 -63°; C3-C4-C5-O6 70°; C4-C5-O6-H18 -56°; C4-C5-C9-C10 -179° | 0.00
- 2: C1-C2-C3-C4 115°; C2-C3-C4-C5 -64°; C3-C4-C5-O6 72°; C4-C5-O6-H18 -56°; C4-C5-C9-C10 -60° | 0.83
- 3: C1-C2-C3-C4 -117°; C2-C3-C4-C5 -177°; C3-C4-C5-O6 59°; C4-C5-O6-H18 -179°; C4-C5-C9-C10 -179° | 1.64
- 4: C1-C2-C3-C4 -119°; C2-C3-C4-C5 179°; C3-C4-C5-O6 58°; C4-C5-O6-H18 -62°; C4-C5-C9-C10 60° | 2.30
- 5: C1-C2-C3-C4 -118°; C2-C3-C4-C5 -175°; C3-C4-C5-O6 -179°; C4-C5-O6-H18 -177°; C4-C5-C9-C10 -55° | 2.53

C=CCC[C@](O)(C#N)CC(C)=O:

- 1: C1-C2-C3-C4 0°; C2-C3-C4-C5 -179°; C3-C4-C5-O6 58°; C4-C5-O6-H20 173°; C4-C5-C9-C10 -178°; hydrogen bond O6-H···O12 1.93 Å | 0.00
- 2: C1-C2-C3-C4 118°; C2-C3-C4-C5 171°; C3-C4-C5-O6 -61°; C4-C5-O6-H20 176°; C4-C5-C9-C10 180°; hydrogen bond O6-H···O12 1.94 Å | 0.66
- 3: C1-C2-C3-C4 -2°; C2-C3-C4-C5 -177°; C3-C4-C5-O6 176°; C4-C5-O6-H20 175°; C4-C5-C9-C10 -176°; hydrogen bond O6-H···O12 1.93 Å | 0.78
- 4: C1-C2-C3-C4 -118°; C2-C3-C4-C5 178°; C3-C4-C5-O6 -60°; C4-C5-O6-H20 176°; C4-C5-C9-C10 179°; hydrogen bond O6-H···O12 1.94 Å | 0.92
- 5: C1-C2-C3-C4 129°; C2-C3-C4-C5 -57°; C3-C4-C5-O6 -168°; C4-C5-O6-H20 178°; C4-C5-C9-C10 -174°; hydrogen bond O6-H···O12 1.95 Å | 1.37

C=CCC[C@](O)(C#N)CCO:

- 1: C1-C2-C3-C4 116°; C2-C3-C4-C5 -64°; C3-C4-C5-O6 70°; C4-C5-O6-H19 -56°; C4-C5-C9-C10 -174°; hydrogen bond O11-H···O6 2.03 Å | 0.00
- 2: C1-C2-C3-C4 129°; C2-C3-C4-C5 -58°; C3-C4-C5-O6 -171°; C4-C5-O6-H19 165°; C4-C5-C9-C10 175°; hydrogen bond O6-H···O11 1.90 Å | 1.41
- 3: C1-C2-C3-C4 116°; C2-C3-C4-C5 -64°; C3-C4-C5-O6 70°; C4-C5-O6-H19 -55°; C4-C5-C9-C10 -179° | 2.37
- 4: C1-C2-C3-C4 -93°; C2-C3-C4-C5 -48°; C3-C4-C5-O6 76°; C4-C5-O6-H19 -43°; C4-C5-C9-C10 -173°; hydrogen bond O11-H···O6 2.03 Å | 2.54
- 5: C1-C2-C3-C4 118°; C2-C3-C4-C5 -178°; C3-C4-C5-O6 176°; C4-C5-O6-H19 81°; C4-C5-C9-C10 -52°; hydrogen bond O6-H···O11 1.93 Å | 2.90

C=CCC[C@](O)(C#N)[N+](=O)[O-]:

- 1: C1-C2-C3-C4 117°; C2-C3-C4-C5 -67°; C3-C4-C5-O6 -49°; C4-C5-O6-H19 155°; C4-C5-N9-O10 44°; hydrogen bond O6-H···O11 2.04 Å | 0.00
- 2: C1-C2-C3-C4 -116°; C2-C3-C4-C5 -178°; C3-C4-C5-O6 -57°; C4-C5-O6-H19 157°; C4-C5-N9-O10 -138° | 0.14
- 3: C1-C2-C3-C4 1°; C2-C3-C4-C5 179°; C3-C4-C5-O6 -58°; C4-C5-O6-H19 157°; C4-C5-N9-O10 -137° | 0.42
- 4: C1-C2-C3-C4 -123°; C2-C3-C4-C5 65°; C3-C4-C5-O6 51°; C4-C5-O6-H19 157°; C4-C5-N9-O10 -138° | 1.11
- 5: C1-C2-C3-C4 -118°; C2-C3-C4-C5 -175°; C3-C4-C5-O6 -178°; C4-C5-O6-H19 69°; C4-C5-N9-O10 -83° | 1.36